Computed conformers (gas phase, atoms numbered as in the SMILES, hydrogens last, from a machine-learned potential, ±0.1 kcal/mol)

COC(=O)c1cccc(C(=O)N[C@@H]2N[C@@H]3C[C@@H]4CCC[C@@H]4[C@H]3S2)c1:

conformer  shape                                                                                                                              ΔE (kcal/mol)
1          C1-O2-C3-O4 0°; O2-C3-C5-C6 1°; C8-C9-C10-O11 -11°; C9-C10-N12-C13 -180°; C10-N12-C13-N14 -121°                                    0.00
2          C1-O2-C3-O4 0°; O2-C3-C5-C6 180°; C8-C9-C10-O11 22°; C9-C10-N12-C13 172°; C10-N12-C13-N14 59°; hydrogen bond N14-H···O11 2.14 Å    0.13
3          C1-O2-C3-O4 0°; O2-C3-C5-C6 179°; C8-C9-C10-O11 -156°; C9-C10-N12-C13 -178°; C10-N12-C13-N14 -137°                                 0.49
4          C1-O2-C3-O4 0°; O2-C3-C5-C6 -179°; C8-C9-C10-O11 151°; C9-C10-N12-C13 174°; C10-N12-C13-N14 55°; hydrogen bond N14-H···O11 2.10 Å  0.56
5          C1-O2-C3-O4 0°; O2-C3-C5-C6 -2°; C8-C9-C10-O11 -16°; C9-C10-N12-C13 178°; C10-N12-C13-N14 -79°                                     0.68

COC(=O)c1cccc(C(=O)N[C@@H]2N[C@H]3C[C@@H]4CCC[C@H]4[C@@H]3S2)c1:

conformer  shape                                                                                               ΔE (kcal/mol)
1          C1-O2-C3-O4 0°; O2-C3-C5-C6 0°; C8-C9-C10-O11 16°; C9-C10-N12-C13 178°; C10-N12-C13-N14 -175°       0.00
2          C1-O2-C3-O4 -1°; O2-C3-C5-C6 178°; C8-C9-C10-O11 157°; C9-C10-N12-C13 -178°; C10-N12-C13-N14 -92°   0.08
3          C1-O2-C3-O4 1°; O2-C3-C5-C6 -179°; C8-C9-C10-O11 -19°; C9-C10-N12-C13 -179°; C10-N12-C13-N14 -69°   0.50
4          C1-O2-C3-O4 0°; O2-C3-C5-C6 179°; C8-C9-C10-O11 -21°; C9-C10-N12-C13 -177°; C10-N12-C13-N14 -73°    0.53
5          C1-O2-C3-O4 -1°; O2-C3-C5-C6 178°; C8-C9-C10-O11 155°; C9-C10-N12-C13 -177°; C10-N12-C13-N14 -150°  1.18

CCc1cnc(C(C)=O)cc1[Si](C)(C)[C@@H](Cl)NO:

conformer  shape                                                                                                     ΔE (kcal/mol)
1          C1-C2-C3-C4 79°; N5-C6-C7-C8 -2°; C10-C11-Si12-C13 -128°; C11-Si12-C15-Cl16 -160°; Si12-C15-N17-O18 -52°  0.00
2          C1-C2-C3-C4 84°; N5-C6-C7-C8 0°; C10-C11-Si12-C13 -20°; C11-Si12-C15-Cl16 -69°; Si12-C15-N17-O18 176°     0.86
3          C1-C2-C3-C4 9°; N5-C6-C7-C8 0°; C10-C11-Si12-C13 140°; C11-Si12-C15-Cl16 162°; Si12-C15-N17-O18 178°      1.08
4          C1-C2-C3-C4 101°; N5-C6-C7-C8 -2°; C10-C11-Si12-C13 35°; C11-Si12-C15-Cl16 74°; Si12-C15-N17-O18 -58°     1.19
5          C1-C2-C3-C4 -75°; N5-C6-C7-C8 -1°; C10-C11-Si12-C13 121°; C11-Si12-C15-Cl16 176°; Si12-C15-N17-O18 -59°   1.61

CC(C)(C)[C@@H]1O[C@@H]1C(N)=O:

conformer  shape                                                   ΔE (kcal/mol)
1          C1-C2-C5-O6 -81°; O6-C7-C8-N9 23°; C7-C8-N9-H22 -176°   0.00
2          C1-C2-C5-O6 44°; O6-C7-C8-N9 -164°; C7-C8-N9-H22 -176°  4.71

CC(C)[C@H]1CC[C@@H](O)CC1:

conformer  shape                                                                     ΔE (kcal/mol)
1          C1-C2-C4-C5 180°; C6-C7-O8-H24 -56°; C2 on C4 axial; O8 on C7 equatorial  0.00
2          C1-C2-C4-C5 72°; C6-C7-O8-H24 -56°; C2 on C4 axial; O8 on C7 equatorial   3.42
3          C1-C2-C4-C5 -77°; C6-C7-O8-H24 63°; C2 on C4 axial; O8 on C7 equatorial   3.66
4          C1-C2-C4-C5 66°; C6-C7-O8-H24 -176°                                       4.40
5          C1-C2-C4-C5 67°; C6-C7-O8-H24 -49°                                        4.58

CC(C)[C@H]1CC[C@H](O)CC1:

conformer  shape                                                                         ΔE (kcal/mol)
1          C1-C2-C4-C5 57°; C6-C7-O8-H24 57°; C2 on C4 equatorial; O8 on C7 equatorial   0.00
2          C1-C2-C4-C5 57°; C6-C7-O8-H24 -62°; C2 on C4 equatorial; O8 on C7 equatorial  0.21
3          C1-C2-C4-C5 56°; C6-C7-O8-H24 58°                                             5.65
4          C1-C2-C4-C5 -173°; C6-C7-O8-H24 -169°                                         5.88
5          C1-C2-C4-C5 -59°; C6-C7-O8-H24 -171°                                          6.06